Calculated isomers (isolated molecules, 298.15 K, ±1.4 kJ/mol):

C9H11N9O5S:

isomer: relative enthalpy (kJ/mol)
O=C(CO)N[C@]1(SCc2nn[nH]n2)O[C@H]1NC(=O)Nc1nnco1: 0.0
O=C(CO)N[C@]1(SCc2nn[nH]n2)O[C@@H]1NC(=O)Nc1nnco1: 17.6

C19H15Br2ClOS:

O=C[C@]1(Cl)CC[C@@H](Br)SC[C@H]1C#Cc1ccc2cc(Br)ccc2c1: 0.0
O=C[C@]1(Cl)CC[C@H](Br)SC[C@H]1C#Cc1ccc2cc(Br)ccc2c1: 2.2
O=C[C@]1(Cl)CC[C@H](Br)SC[C@@H]1C#Cc1ccc2cc(Br)ccc2c1: 5.2
O=C[C@]1(Cl)CC[C@@H](Br)SC[C@@H]1C#Cc1ccc2cc(Br)ccc2c1: 8.3